Bonds broken and formed (computed, isolated molecules, 298.15 K, bond dissociation enthalpies in kJ/mol, ±1.8 kJ/mol):

ClC1C=C1 + hydrogen sulfide, S -> SC1=CC1Cl + hydrogen, [H][H]
Broken: C-H in ClC1C=C1 460.6, S-H in hydrogen sulfide, S 380.5
Formed: C-S in SC1=CC1Cl 371.0, H-H in hydrogen, [H][H] 435.4
ΔH = 841.1 - 806.4 = 34.7 kJ/mol

ClCC1=CC1 + chloromethane, CCl -> CC1C=C1CCl + hydrogen chloride, Cl
Broken: C-H in ClCC1=CC1 417.0, C-Cl in chloromethane, CCl 349.7
Formed: C-C in CC1C=C1CCl 376.1, H-Cl in hydrogen chloride, Cl 431.1
ΔH = 766.7 - 807.2 = -40.5 kJ/mol

ClCC1=CC1CCl + hydrogen, [H][H] -> CC1=CC1CCl + hydrogen chloride, Cl
Broken: C-Cl in ClCC1=CC1CCl 284.3, H-H in hydrogen, [H][H] 435.4
Formed: C-H in CC1=CC1CCl 366.2, Cl-H in hydrogen chloride, Cl 431.1
ΔH = 719.7 - 797.3 = -77.6 kJ/mol